# Geometry and vibrations, computed (isolated molecules, Å, at the energy minimum)

## O=C1OCC[C@H]1CO, C5H8O3

Harmonic vibrations (cm^-1): 92, 158, 201, 220, 325, 402, 507, 560, 616, 674, 719, 788, 891, 951, 973, 1029, 1070, 1094, 1127, 1142, 1201, 1220, 1233, 1249, 1293, 1342, 1368, 1392, 1411, 1459, 1501, 1520, 1535, 1824, 2998, 3049, 3061, 3068, 3096, 3132, 3149, 3756
Zero-point energy: 83.5 kcal/mol
Entropy at 298.15 K (vibrations below 60 cm^-1 counted as 60): 352.2 J/(mol K)
Rotational constants (GHz): 3.673, 1.772, 1.262

16
C5H8O3
H -2.4115 0.2270 -0.0311
H -0.2547 1.4968 -0.0599
C 0.1116 -0.2759 -1.2558
H -0.2639 0.2284 -2.1421
C 0.8836 0.0350 0.9573
H -0.2533 -1.3040 -1.2581
C -0.2718 0.4088 0.0488
H 2.0503 0.6730 -1.5580
O 1.9452 -0.3556 0.2238
C 1.6335 -0.2602 -1.1797
H 2.1147 -1.0974 -1.6743
H -1.1106 0.5626 2.4283
O 0.8989 0.0431 2.1586
O -1.8707 0.7023 1.8510
H -1.5988 -1.0836 0.8297
C -1.6025 -0.0003 0.6617

## O=C1OCC[C@H]1O, C4H6O3

Harmonic vibrations (cm^-1): 124, 209, 252, 368, 413, 517, 583, 666, 729, 824, 887, 962, 1016, 1060, 1122, 1161, 1206, 1213, 1251, 1284, 1316, 1383, 1416, 1429, 1504, 1535, 1850, 2990, 3073, 3082, 3145, 3155, 3774
Zero-point energy: 65.0 kcal/mol
Entropy at 298.15 K (vibrations below 60 cm^-1 counted as 60): 327.8 J/(mol K)
Rotational constants (GHz): 3.865, 3.181, 1.852

13
C4H6O3
C -1.4635 0.3766 -0.0435
H -0.1895 0.2077 1.6996
H 2.3703 -1.0336 0.0830
O 2.0380 -0.2397 0.5172
O -1.1856 -0.8936 -0.6767
H -1.6771 1.1048 -0.8250
O 0.6639 -2.0948 -1.1155
C 0.1442 -1.0935 -0.7144
C 0.8631 0.1198 -0.1503
C -0.2026 0.7240 0.7409
H -0.0908 1.7917 0.9050
H -2.3451 0.2405 0.5733
H 1.0749 0.7902 -0.9935

## O=C1OCC[C@H]1OC(F)(F)F, C5H5F3O3

Harmonic vibrations (cm^-1): 24, 58, 87, 173, 212, 237, 328, 407, 452, 524, 550, 628, 652, 670, 682, 727, 831, 898, 912, 969, 1020, 1070, 1138, 1160, 1188, 1205, 1217, 1253, 1282, 1317, 1329, 1330, 1402, 1434, 1503, 1537, 1876, 3070, 3076, 3084, 3147, 3156
Zero-point energy: 68.4 kcal/mol
Entropy at 298.15 K (vibrations below 60 cm^-1 counted as 60): 407.3 J/(mol K)
Rotational constants (GHz): 2.248, 0.731, 0.623

16
C5H5F3O3
O 0.5912 -1.2554 0.4928
H 0.2567 2.0990 -2.3098
F 0.7218 -3.0725 1.6407
H -1.1723 2.1130 -1.2588
C -0.1671 0.1786 -1.3278
F -1.2311 -2.4219 1.0002
O 1.4167 1.2576 1.6180
C -0.0623 -0.0391 0.1650
C 0.7669 1.1607 0.6254
H -1.0389 0.0170 0.6483
F -0.2193 -1.3670 2.5648
H 0.7273 -0.2236 -1.8015
C -0.1733 1.7006 -1.3973
O 0.6544 2.1386 -0.3019
H -1.0463 -0.2741 -1.7758
C -0.0242 -2.0116 1.4176

## O=C1OCC[C@H]1c1ccc(Cl)cc1, C10H9ClO2

Harmonic vibrations (cm^-1): 26, 59, 84, 145, 186, 220, 243, 319, 347, 414, 432, 500, 517, 563, 641, 657, 692, 728, 738, 817, 834, 839, 874, 933, 960, 973, 980, 1010, 1036, 1076, 1117, 1123, 1128, 1174, 1202, 1211, 1220, 1248, 1298, 1303, 1321, 1337, 1374, 1404, 1442, 1500, 1533, 1535, 1622, 1649, 1850, 3032, 3059, 3068, 3132, 3144, 3176, 3189, 3213, 3215
Zero-point energy: 106.7 kcal/mol
Entropy at 298.15 K (vibrations below 60 cm^-1 counted as 60): 437.4 J/(mol K)
Rotational constants (GHz): 2.136, 0.319, 0.301

22
C10H9ClO2
C -1.1577 -1.0368 -1.0253
C -1.1939 0.5948 0.7321
H 2.1567 -1.5017 0.0473
H 1.1747 -0.0074 -1.5984
H 3.7733 0.1984 -0.6140
H -2.9877 -2.1321 -1.3328
H 3.7815 0.4399 1.1453
H 1.5608 -0.4959 1.3753
H -0.7119 1.3770 1.3026
C -3.1471 -0.7121 0.2632
C 0.9476 0.2352 -0.5553
C 3.1586 0.4306 0.2564
Cl -4.7963 -1.1136 0.6026
C 1.9452 -0.4810 0.3554
O 2.6221 1.7544 0.0922
C -2.4797 -1.3726 -0.7575
O 0.7076 2.6752 -0.6055
C -2.5155 0.2725 1.0114
C -0.4995 -0.0565 -0.2866
H -3.0560 0.7828 1.7943
C 1.3520 1.6956 -0.3785
H -0.6348 -1.5469 -1.8241

## O=C1OCC[C@H]1c1ccc([N+](=O)[O-])cc1, C10H9NO4

Harmonic vibrations (cm^-1): 24, 53, 58, 82, 139, 177, 215, 229, 296, 325, 416, 418, 490, 505, 532, 562, 639, 655, 686, 705, 725, 766, 815, 848, 853, 868, 884, 935, 970, 984, 995, 1010, 1036, 1075, 1118, 1127, 1134, 1175, 1203, 1211, 1221, 1249, 1302, 1308, 1335, 1346, 1375, 1387, 1404, 1451, 1501, 1534, 1539, 1586, 1653, 1656, 1850, 3037, 3062, 3068, 3133, 3146, 3184, 3196, 3235, 3235
Zero-point energy: 114.3 kcal/mol
Entropy at 298.15 K (vibrations below 60 cm^-1 counted as 60): 465.7 J/(mol K)
Rotational constants (GHz): 1.836, 0.277, 0.262

24
C10H9NO4
O -2.0762 -1.8819 -1.2080
C 0.0533 2.7632 -0.3977
C -1.1595 -2.2070 -0.5150
N 0.2465 4.1858 -0.7057
C -0.1821 2.3905 0.9150
H -0.2258 3.1433 1.6858
O 0.1835 4.9792 0.2217
C -0.4192 -1.3697 0.5246
C -0.3570 1.0421 1.1951
H 1.2224 -4.1849 -0.0565
C 0.9021 -2.1284 0.6567
H -0.5458 0.7318 2.2141
H -0.0409 -0.2298 -1.9298
O 0.4617 4.4885 -1.8698
C -0.0641 0.4978 -1.1305
H 1.3789 -2.0046 1.6254
H 0.0753 -4.0418 1.2914
C 0.4576 -3.5589 0.3918
C 0.1126 1.8403 -1.4304
H 0.2886 2.1775 -2.4394
C -0.2951 0.0856 0.1828
O -0.6189 -3.4482 -0.5551
H -0.9905 -1.4752 1.4520
H 1.5924 -1.7952 -0.1186

## O=C1OCC[C@H]1c1ccco1, C8H8O3

Harmonic vibrations (cm^-1): 39, 81, 133, 174, 223, 310, 360, 458, 553, 610, 647, 669, 700, 749, 795, 840, 860, 888, 900, 906, 962, 977, 1025, 1031, 1076, 1103, 1125, 1168, 1177, 1210, 1229, 1247, 1260, 1306, 1319, 1374, 1405, 1425, 1502, 1534, 1552, 1647, 1849, 3013, 3060, 3074, 3140, 3149, 3264, 3284, 3294
Zero-point energy: 93.9 kcal/mol
Entropy at 298.15 K (vibrations below 60 cm^-1 counted as 60): 392.8 J/(mol K)
Rotational constants (GHz): 2.566, 0.792, 0.634

19
C8H8O3
C 0.3912 -0.9016 -1.3879
O -0.6672 -2.6630 -0.2478
C 0.4351 -0.6258 0.1143
H 1.4248 -0.8974 0.4999
H 1.0301 3.7808 0.1496
C 0.4816 2.9161 0.4728
H -0.4011 -2.7534 -2.2734
H -1.5982 0.7969 1.8560
H 1.2996 -0.6122 -1.9080
H -0.4528 -0.3735 -1.8309
H 1.0730 -2.9690 -1.3070
C 0.1092 0.7607 0.5242
C -0.5937 2.7389 1.2739
O -1.0956 -1.6815 1.7140
C 0.1465 -2.4023 -1.4049
H -1.1440 3.5107 1.7812
O 0.9296 1.7189 0.0016
C -0.5293 -1.6697 0.6620
C -0.8388 1.3263 1.3106